Calculated reaction enthalpies from bond strengths (gas phase, 298.15 K, bond dissociation enthalpies in kJ/mol, machine-learned potential, ±1.9 kJ/mol)

BrC1C=CCC1 + Br -> BrC1C=CC(Br)C1 + [H][H]: ΔH 54 kJ/mol
  broken: C-H in BrC1C=CCC1 354, Br-H in Br 365
  formed: C-Br in BrC1C=CC(Br)C1 230, H-H in [H][H] 435

C#CC1C=CCC1 + C -> CC1C=CCC1 + C#C: ΔH 27 kJ/mol
  broken: C-C in C#CC1C=CCC1 455, C-H in C 438
  formed: C-C in CC1C=CCC1 309, C-H in C#C 557

C#CCC1C=CCC1 + OO -> OC1C=CCC1 + C#CCO: ΔH -198 kJ/mol
  broken: C-C in C#CCC1C=CCC1 265, O-O in OO 210
  formed: C-O in OC1C=CCC1 336, C-O in C#CCO 337